Conformers (computed, isolated molecules, atoms numbered as in the SMILES, hydrogens last, ±0.4 kJ/mol):

**Cc1ccc([C@H](O)[C@@H](O)CP(C)C)cc1**

conformer: shape, energy above the lowest (kJ/mol)
- 1: C4-C5-C6-O7 42°; C5-C6-O7-H22 63°; C5-C6-C8-O9 180°; C6-C8-O9-H24 -47°; C6-C8-C10-P11 -60°; hydrogen bond O9-H···O7 2.18 Å, 0.00
- 2: C4-C5-C6-O7 43°; C5-C6-O7-H22 -166°; C5-C6-C8-O9 174°; C6-C8-O9-H24 172°; C6-C8-C10-P11 180°; hydrogen bond O7-H···O9 2.12 Å, 1.03
- 3: C4-C5-C6-O7 43°; C5-C6-O7-H22 -166°; C5-C6-C8-O9 176°; C6-C8-O9-H24 -160°; C6-C8-C10-P11 -170°; hydrogen bond O7-H···O9 2.15 Å, 6.26
- 4: C4-C5-C6-O7 -132°; C5-C6-O7-H22 -158°; C5-C6-C8-O9 166°; C6-C8-O9-H24 86°; C6-C8-C10-P11 -75°; hydrogen bond O7-H···O9 2.08 Å, 6.44
- 5: C4-C5-C6-O7 42°; C5-C6-O7-H22 -169°; C5-C6-C8-O9 178°; C6-C8-O9-H24 -167°; C6-C8-C10-P11 -59°; hydrogen bond O7-H···O9 2.17 Å, 8.82

**CC(=O)CC[C@H](CO)P(C)C**

- 1: C1-C2-C4-C5 170°; C2-C4-C5-C6 -85°; C4-C5-C6-C7 65°; C5-C6-C7-O8 59°; C6-C7-O8-H22 -78°; hydrogen bond O8-H···O3 1.94 Å, 0.00
- 2: C1-C2-C4-C5 -171°; C2-C4-C5-C6 87°; C4-C5-C6-C7 -63°; C5-C6-C7-O8 -62°; C6-C7-O8-H22 78°; hydrogen bond O8-H···O3 1.96 Å, 4.26
- 3: C1-C2-C4-C5 166°; C2-C4-C5-C6 -81°; C4-C5-C6-C7 67°; C5-C6-C7-O8 58°; C6-C7-O8-H22 -79°; hydrogen bond O8-H···O3 1.98 Å, 6.69
- 4: C1-C2-C4-C5 -82°; C2-C4-C5-C6 -59°; C4-C5-C6-C7 -53°; C5-C6-C7-O8 -52°; C6-C7-O8-H22 -57°, 11.08
- 5: C1-C2-C4-C5 177°; C2-C4-C5-C6 -178°; C4-C5-C6-C7 -74°; C5-C6-C7-O8 170°; C6-C7-O8-H22 53°, 11.93

**O=CC#CCc1ccccc1**

- 1: C4-C5-C6-C7 -90°, 0.00
- 2: C4-C5-C6-C7 96°, 0.52

**C=C[C@H](OC)OC=N**

- 1: C1-C2-C3-O4 -126°; C2-C3-O4-C5 172°; C2-C3-O6-C7 -133°; C3-O6-C7-N8 -2°, 0.00
- 2: C1-C2-C3-O4 -8°; C2-C3-O4-C5 170°; C2-C3-O6-C7 -133°; C3-O6-C7-N8 0°, 0.81
- 3: C1-C2-C3-O4 131°; C2-C3-O4-C5 -58°; C2-C3-O6-C7 -152°; C3-O6-C7-N8 4°, 3.86
- 4: C1-C2-C3-O4 -9°; C2-C3-O4-C5 170°; C2-C3-O6-C7 62°; C3-O6-C7-N8 178°, 4.77
- 5: C1-C2-C3-O4 132°; C2-C3-O4-C5 -60°; C2-C3-O6-C7 -168°; C3-O6-C7-N8 -175°, 6.94